## Computed proton affinities of S=CBr (isolated molecules, 298.15 K, from a machine-learned potential, ±1.5 kJ/mol)

ion formed: atom; proton affinity (kJ/mol)
[SH+]=CBr: S; 761